# Geometry and vibrations of Cn1cccc1CCO, C7H11NO (computed, isolated molecules, Å, at the energy minimum)

20
C7H11NO
C 0.7362 0.9152 -0.9951
C 1.4441 1.7063 0.1043
H 1.4581 0.6871 -1.7784
H 1.7241 -1.8738 -0.7656
H 1.8684 2.6221 -0.3031
H -0.0271 -3.5045 0.5329
H -2.3114 0.9860 -0.7714
H -2.1881 -1.9657 1.0846
H -0.0460 1.5346 -1.4398
H 0.7252 1.9845 0.8829
H 2.1879 0.1052 0.8803
C -1.2675 -1.7081 0.5911
C -0.1599 -2.4635 0.2977
C 0.7553 -1.6108 -0.3744
C -2.0189 0.6426 0.2198
C 0.1743 -0.3627 -0.4711
O 2.5211 0.9817 0.6604
N -1.0589 -0.4339 0.1307
H -2.9017 0.2740 0.7337
H -1.6152 1.4839 0.7806

Vibrational wavenumbers, cm⁻¹: 62, 79, 102, 161, 198, 264, 342, 414, 430, 481, 619, 630, 688, 712, 720, 798, 868, 877, 902, 954, 1017, 1054, 1077, 1098, 1110, 1152, 1186, 1214, 1232, 1282, 1336, 1364, 1382, 1416, 1433, 1458, 1476, 1484, 1498, 1518, 1525, 1540, 1592, 2998, 3044, 3047, 3099, 3106, 3114, 3152, 3240, 3253, 3271, 3770
Zero-point energy: 108.4 kcal/mol
Entropy at 298.15 K (vibrations below 60 cm^-1 counted as 60): 394.6 J/(mol K)
Rotational constants (GHz): 2.558, 1.332, 1.013